Computed bonds broken and formed (gas phase, 298.15 K, bond dissociation enthalpies in kJ/mol, ±2 kJ/mol)

C=CCCCCCC(F)(F)F + hydrogen chloride, Cl -> C=CCCl + CCCCC(F)(F)F
Broken: C-C in C=CCCCCCC(F)(F)F 312.2, Cl-H in hydrogen chloride, Cl 431.1
Formed: C-Cl in C=CCCl 290.4, C-H in CCCCC(F)(F)F 424.8
ΔH = 743.3 - 715.2 = 28.1 kJ/mol